## Electron affinities of radicals, computed (isolated molecules, 298.15 K, ±2 kJ/mol)

radical: anion | electron affinity (kJ/mol)
[NH]C(O)([SiH3])Cc1ccc(Cl)cc1: [NH-]C(O)([SiH3])Cc1ccc(Cl)cc1 | 190
C#C[C]1CNC1=O: C#C[C-]1CNC1=O | 193
[CH2]C(=O)Nc1ccnc(C=Nc2nncs2)c1: [CH2-]C(=O)Nc1ccnc(C=Nc2nncs2)c1 | 238
N#Cc1ccc(C[O])[nH]1: N#Cc1ccc(C[O-])[nH]1 | 281
C#CC1C[N]C1=O: C#CC1C[N-]C1=O | 293
[C]#CC1CNC1=O: [C-]#CC1CNC1=O | 310
N#CC1=CC=C(CO)[N]1: N#Cc1ccc(CO)[n-]1 | 312
CC(=O)[N]c1ccnc(C=Nc2nncs2)c1: CC(=O)[N-]c1ccnc(C=Nc2nncs2)c1 | 337